Reaction enthalpies from bond strengths, calculated (isolated molecules, 298.15 K, bond dissociation enthalpies in kJ/mol, ±3 kJ/mol):

CC(C)c1c[nH]c2cc(-c3ccccc3)ccc12 + chlorine (ClCl) -> CC(C)c1c[nH]c2cc(Cl)ccc12 + chlorobenzene (Clc1ccccc1): ΔH -73.4 kJ/mol
  broken: C-C in CC(C)c1c[nH]c2cc(-c3ccccc3)ccc12 494.8, Cl-Cl in chlorine (ClCl) 242.0
  formed: C-Cl in CC(C)c1c[nH]c2cc(Cl)ccc12 404.8, C-Cl in chlorobenzene (Clc1ccccc1) 405.4

CC(C)(C)C1COC(S)C1 + methane (C) -> methanethiol (CS) + CC(C)(C)C1CCOC1: ΔH 35.4 kJ/mol
  broken: S-C in CC(C)(C)C1COC(S)C1 300.6, C-H in methane (C) 438.0
  formed: S-C in methanethiol (CS) 311.1, C-H in CC(C)(C)C1CCOC1 392.1